Electron affinities of radicals, computed (isolated molecules, 298.15 K, machine-learned potential, ±0.6 kcal/mol):

| radical | anion | electron affinity (kcal/mol) |
| --- | --- | --- |
| N[CH]C(=O)NCc1ccc(N)cc1 | N[CH-]C(=O)NCc1ccc(N)cc1 | 26.6 |
| [NH]c1ccc(CNC(=O)CN)cc1 | [NH-]c1ccc(CNC(=O)CN)cc1 | 43.4 |
| [NH]C(CC=O)CCO | [NH-]C(CC=O)CCO | 44.1 |
| O=C(O)[CH]C1COOC1 | O=C(O)[CH-]C1COOC1 | 49.4 |
| CC(=O)NCOC(=O)[C](O)C(N)=O | CC(=O)NCOC(=O)[C-](O)C(N)=O | 52.6 |
| NC([CH]C=O)CCO | NC([CH-]C=O)CCO | 55.6 |
| NC(CC=O)CC[O] | NC(CC=O)CC[O-] | 56.3 |
| [CH2]C(=O)NCOC(=O)C(O)C(N)=O | [CH2-]C(=O)NCOC(=O)C(O)C(N)=O | 58.2 |
| C=CC([O])CC(Br)C=C | C=CC([O-])CC(Br)C=C | 58.6 |
| NCC(=O)[N]Cc1ccc(N)cc1 | NCC(=O)[N-]Cc1ccc(N)cc1 | 67.5 |
| CC(=O)NCOC(=O)C([O])C(N)=O | CC(=O)NCOC(=O)C([O-])C(N)=O | 75.1 |
| [C]#Cc1cnc(SC)cn1 | [C-]#Cc1cnc(SC)cn1 | 81.0 |
| CC(=O)[N]COC(=O)C(O)C(N)=O | CC(=O)[N-]COC(=O)C(O)C(N)=O | 84.8 |
| [O]C(=O)CC1COOC1 | O=C([O-])CC1COOC1 | 86.6 |
| CC(=O)NCOC(=O)C(O)C([NH])=O | CC(=O)NCOC(=O)C(O)C([NH-])=O | 94.0 |